Conformers (calculated, gas phase, atoms numbered as in the SMILES, hydrogens last, ±0.1 kcal/mol):

C=C[C@H](CC(C)=O)OC(=O)Cc1ccc(N)cc1

conformer	shape	ΔE (kcal/mol)
1	C1-C2-C3-C4 -114°; C2-C3-C4-C5 -67°; C3-C4-C5-C6 -146°; C2-C3-O8-C9 -161°; C3-O8-C9-O10 8°	0.00
2	C1-C2-C3-C4 123°; C2-C3-C4-C5 69°; C3-C4-C5-C6 -178°; C2-C3-O8-C9 -154°; C3-O8-C9-O10 -3°	1.27
3	C1-C2-C3-C4 -6°; C2-C3-C4-C5 72°; C3-C4-C5-C6 48°; C2-C3-O8-C9 -152°; C3-O8-C9-O10 -4°	1.98
4	C1-C2-C3-C4 125°; C2-C3-C4-C5 -49°; C3-C4-C5-C6 -65°; C2-C3-O8-C9 -150°; C3-O8-C9-O10 -2°	2.11
5	C1-C2-C3-C4 -129°; C2-C3-C4-C5 175°; C3-C4-C5-C6 162°; C2-C3-O8-C9 -88°; C3-O8-C9-O10 2°	2.24

C=C[C@H](CC)OC(=O)CC

conformer	shape	ΔE (kcal/mol)
1	C1-C2-C3-C4 -116°; C2-C3-C4-C5 67°; C2-C3-O6-C7 -154°; C3-O6-C7-O8 0°; O6-C7-C9-C10 179°	0.00
2	C1-C2-C3-C4 -127°; C2-C3-C4-C5 65°; C2-C3-O6-C7 -85°; C3-O6-C7-O8 -4°; O6-C7-C9-C10 169°	0.00
3	C1-C2-C3-C4 121°; C2-C3-C4-C5 176°; C2-C3-O6-C7 -125°; C3-O6-C7-O8 0°; O6-C7-C9-C10 -175°	0.24
4	C1-C2-C3-C4 121°; C2-C3-C4-C5 -63°; C2-C3-O6-C7 -155°; C3-O6-C7-O8 0°; O6-C7-C9-C10 179°	0.25
5	C1-C2-C3-C4 -117°; C2-C3-C4-C5 -180°; C2-C3-O6-C7 -129°; C3-O6-C7-O8 -1°; O6-C7-C9-C10 176°	0.27

C=C[C@H](CC)OC(=O)CC(=O)O

conformer	shape	ΔE (kcal/mol)
1	C1-C2-C3-C4 -129°; C2-C3-C4-C5 65°; C2-C3-O6-C7 -83°; C3-O6-C7-O8 -4°; O6-C7-C9-C10 171°; hydrogen bond O12-H···O8 1.74 Å	0.00
2	C1-C2-C3-C4 -119°; C2-C3-C4-C5 66°; C2-C3-O6-C7 -153°; C3-O6-C7-O8 0°; O6-C7-C9-C10 -179°; hydrogen bond O12-H···O8 1.74 Å	0.25
3	C1-C2-C3-C4 120°; C2-C3-C4-C5 -62°; C2-C3-O6-C7 -154°; C3-O6-C7-O8 0°; O6-C7-C9-C10 179°; hydrogen bond O12-H···O8 1.74 Å	0.76
4	C1-C2-C3-C4 -110°; C2-C3-C4-C5 -57°; C2-C3-O6-C7 -156°; C3-O6-C7-O8 5°; O6-C7-C9-C10 82°	1.11
5	C1-C2-C3-C4 -6°; C2-C3-C4-C5 -179°; C2-C3-O6-C7 -129°; C3-O6-C7-O8 1°; O6-C7-C9-C10 -180°; hydrogen bond O12-H···O8 1.74 Å	1.32

C=C[C@H](CC)OC(=O)CCCl

conformer	shape	ΔE (kcal/mol)
1	C1-C2-C3-C4 -126°; C2-C3-C4-C5 177°; C2-C3-O6-C7 -87°; C3-O6-C7-O8 -3°; O6-C7-C9-C10 172°	0.00
2	C1-C2-C3-C4 -114°; C2-C3-C4-C5 69°; C2-C3-O6-C7 -155°; C3-O6-C7-O8 2°; O6-C7-C9-C10 138°	0.19
3	C1-C2-C3-C4 -116°; C2-C3-C4-C5 68°; C2-C3-O6-C7 -153°; C3-O6-C7-O8 1°; O6-C7-C9-C10 -176°	0.24
4	C1-C2-C3-C4 -117°; C2-C3-C4-C5 68°; C2-C3-O6-C7 -154°; C3-O6-C7-O8 4°; O6-C7-C9-C10 46°	0.58
5	C1-C2-C3-C4 -112°; C2-C3-C4-C5 -60°; C2-C3-O6-C7 -156°; C3-O6-C7-O8 2°; O6-C7-C9-C10 134°	0.69

C=C[C@H](CC)OC(=O)C[Si](C)(C)C

conformer	shape	ΔE (kcal/mol)
1	C1-C2-C3-C4 -133°; C2-C3-C4-C5 65°; C2-C3-O6-C7 -86°; C3-O6-C7-O8 -5°; O6-C7-C9-Si10 -92°	0.00
2	C1-C2-C3-C4 -114°; C2-C3-C4-C5 68°; C2-C3-O6-C7 -153°; C3-O6-C7-O8 -1°; O6-C7-C9-Si10 -95°	0.24
3	C1-C2-C3-C4 -115°; C2-C3-C4-C5 69°; C2-C3-O6-C7 -156°; C3-O6-C7-O8 2°; O6-C7-C9-Si10 87°	0.25
4	C1-C2-C3-C4 123°; C2-C3-C4-C5 -62°; C2-C3-O6-C7 -152°; C3-O6-C7-O8 0°; O6-C7-C9-Si10 -94°	0.30
5	C1-C2-C3-C4 -116°; C2-C3-C4-C5 177°; C2-C3-O6-C7 -132°; C3-O6-C7-O8 -4°; O6-C7-C9-Si10 85°	0.57

C=C[C@H](CC)OC(C)=O

conformer	shape	ΔE (kcal/mol)
1	C1-C2-C3-C4 -127°; C2-C3-C4-C5 178°; C2-C3-O6-C7 -86°; C3-O6-C7-C8 176°	0.00
2	C1-C2-C3-C4 -117°; C2-C3-C4-C5 67°; C2-C3-O6-C7 -154°; C3-O6-C7-C8 180°	0.17
3	C1-C2-C3-C4 121°; C2-C3-C4-C5 -63°; C2-C3-O6-C7 -154°; C3-O6-C7-C8 -180°	0.44
4	C1-C2-C3-C4 -117°; C2-C3-C4-C5 -180°; C2-C3-O6-C7 -129°; C3-O6-C7-C8 179°	0.46
5	C1-C2-C3-C4 108°; C2-C3-C4-C5 62°; C2-C3-O6-C7 -86°; C3-O6-C7-C8 177°	1.07